Conformers (calculated, isolated molecules, atoms numbered as in the SMILES, hydrogens last, ±0.1 kcal/mol)

C[C@H](Cc1ccncc1)OC(=O)CN(C)C:

{"conformer": "1", "shape": "C1-C2-C3-C4 174°; C2-C3-C4-C5 -101°; C1-C2-O10-C11 -84°; C2-O10-C11-O12 3°; O10-C11-C13-N14 54°", "delta_e_kcal_per_mol": 0.00}
{"conformer": "2", "shape": "C1-C2-C3-C4 -69°; C2-C3-C4-C5 -90°; C1-C2-O10-C11 -163°; C2-O10-C11-O12 2°; O10-C11-C13-N14 173°", "delta_e_kcal_per_mol": 0.48}
{"conformer": "3", "shape": "C1-C2-C3-C4 73°; C2-C3-C4-C5 76°; C1-C2-O10-C11 -156°; C2-O10-C11-O12 1°; O10-C11-C13-N14 -174°", "delta_e_kcal_per_mol": 0.64}
{"conformer": "4", "shape": "C1-C2-C3-C4 179°; C2-C3-C4-C5 -83°; C1-C2-O10-C11 -85°; C2-O10-C11-O12 3°; O10-C11-C13-N14 -176°", "delta_e_kcal_per_mol": 0.90}
{"conformer": "5", "shape": "C1-C2-C3-C4 -54°; C2-C3-C4-C5 -79°; C1-C2-O10-C11 -82°; C2-O10-C11-O12 -1°; O10-C11-C13-N14 179°", "delta_e_kcal_per_mol": 0.96}

CC[P@H]c1ccc([N+](=O)[O-])cc1:

{"conformer": "1", "shape": "C1-C2-P3-C4 54°; C2-P3-C4-C5 -108°; C6-C7-N8-O9 -1°", "delta_e_kcal_per_mol": 0.00}
{"conformer": "2", "shape": "C1-C2-P3-C4 -75°; C2-P3-C4-C5 -81°; C6-C7-N8-O9 0°", "delta_e_kcal_per_mol": 0.41}
{"conformer": "3", "shape": "C1-C2-P3-C4 171°; C2-P3-C4-C5 -102°; C6-C7-N8-O9 -180°", "delta_e_kcal_per_mol": 0.70}